Computed positions (Å), relaxed molecules. Atoms in the order of the SMILES, hydrogens last

C=CCCC(=O)[C@@H](O)C#CC

atom,x (Å),y (Å),z (Å)
C1,0.878,-2.719,1.153
C2,0.038,-1.694,1.279
C3,-1.364,-1.687,0.752
C4,-1.578,-0.583,-0.281
C5,-1.495,0.798,0.311
O6,-1.780,1.050,1.460
C7,-1.027,1.940,-0.598
O8,-1.256,3.174,0.019
C9,0.392,1.697,-0.895
C10,1.552,1.436,-1.099
C11,2.959,1.141,-1.345
H12,0.578,-3.633,0.657
H13,1.882,-2.676,1.550
H14,0.368,-0.794,1.786
H15,-1.590,-2.652,0.298
H16,-2.065,-1.530,1.573
H17,-2.579,-0.659,-0.717
H18,-0.864,-0.664,-1.102
H19,-1.600,1.895,-1.529
H20,-1.434,2.966,0.947
H21,3.243,0.207,-0.863
H22,3.588,1.935,-0.949
H23,3.154,1.050,-2.412

Bonds of each atom but hydrogen, with their lengths:
C1: C2 1.331, H12 1.082, H13 1.080
C2: C1 1.331, C3 1.498, H14 1.084
C3: C2 1.498, C4 1.527, H15 1.090, H16 1.091
C4: C3 1.527, C5 1.505, H17 1.094, H18 1.091
C5: C4 1.505, O6 1.210, C7 1.533
O6: C5 1.210
C7: C5 1.533, O8 1.399, C9 1.470, H19 1.094
O8: C7 1.399, H20 0.968
C9: C7 1.470, C10 1.206
C10: C9 1.206, C11 1.458
C11: C10 1.458, H21 1.089, H22 1.088, H23 1.088

COC(CN)(C[C@@H]1CO1)OC

atom,x (Å),y (Å),z (Å)
C1,-0.163,2.687,0.625
O2,-0.924,1.696,-0.045
C3,-0.423,0.378,0.019
C4,-1.456,-0.429,-0.780
N5,-1.405,-1.873,-0.658
C6,1.001,0.314,-0.527
C7,1.617,-1.051,-0.559
C8,2.704,-1.354,-1.488
O9,1.381,-1.840,-1.735
O10,-0.320,-0.065,1.358
C11,-1.530,-0.023,2.099
H12,0.706,2.993,0.040
H13,-0.820,3.543,0.750
H14,0.166,2.338,1.604
H15,-2.438,-0.072,-0.466
H16,-1.352,-0.158,-1.829
H17,-1.292,-2.146,0.309
H18,-0.616,-2.248,-1.166
H19,1.627,0.940,0.111
H20,1.006,0.736,-1.533
H21,1.565,-1.618,0.362
H22,3.428,-2.118,-1.238
H23,3.039,-0.587,-2.175
H24,-1.261,-0.234,3.130
H25,-1.998,0.960,2.038
H26,-2.245,-0.772,1.756

Bonds of each atom but hydrogen, with their lengths:
C1: O2 1.418, H12 1.091, H13 1.086, H14 1.090
O2: C1 1.418, C3 1.411
C3: O2 1.411, C4 1.535, C6 1.526, O10 1.414
C4: C3 1.535, N5 1.450, H15 1.091, H16 1.088
N5: C4 1.450, H17 1.011, H18 1.011
C6: C3 1.526, C7 1.498, H19 1.091, H20 1.091
C7: C6 1.498, C8 1.462, O9 1.436, H21 1.083
C8: C7 1.462, O9 1.431, H22 1.082, H23 1.083
O9: C7 1.436, C8 1.431
O10: C3 1.414, C11 1.419
C11: O10 1.419, H24 1.086, H25 1.090, H26 1.091

C[C@@H](O)CC(=O)CN(C)C

atom,x (Å),y (Å),z (Å)
C1,-0.597,-1.795,2.782
C2,-0.560,-1.097,1.440
O3,-0.499,0.290,1.695
C4,0.643,-1.585,0.614
C5,0.578,-1.180,-0.840
O6,0.121,-1.927,-1.680
C7,1.056,0.211,-1.238
N8,0.036,1.202,-0.899
C9,0.595,2.547,-0.945
C10,-1.109,1.101,-1.797
H11,-1.427,-1.410,3.372
H12,-0.717,-2.870,2.661
H13,0.327,-1.601,3.325
H14,-1.474,-1.343,0.884
H15,-0.406,0.744,0.836
H16,0.663,-2.674,0.631
H17,1.547,-1.196,1.088
H18,1.277,0.208,-2.313
H19,1.962,0.455,-0.684
H20,1.417,2.625,-0.236
H21,0.965,2.801,-1.947
H22,-0.174,3.265,-0.668
H23,-1.523,0.096,-1.768
H24,-0.827,1.327,-2.834
H25,-1.874,1.806,-1.478

Bonds of each atom but hydrogen, with their lengths:
C1: C2 1.513, H11 1.089, H12 1.088, H13 1.089
C2: C1 1.513, O3 1.412, C4 1.539, H14 1.098
O3: C2 1.412, H15 0.976
C4: C2 1.539, C5 1.511, H16 1.089, H17 1.092
C5: C4 1.511, O6 1.213, C7 1.524
O6: C5 1.213
C7: C5 1.524, N8 1.462, H18 1.097, H19 1.090
N8: C7 1.462, C9 1.457, C10 1.459
C9: N8 1.457, H20 1.088, H21 1.098, H22 1.088
C10: N8 1.459, H23 1.087, H24 1.098, H25 1.088

CCC(=O)/C=C\O

atom,x (Å),y (Å),z (Å)
C1,-1.556,0.822,1.599
C2,-0.887,0.931,0.243
C3,0.127,-0.155,-0.015
O4,0.354,-1.024,0.834
C5,0.828,-0.142,-1.286
C6,1.755,-1.089,-1.565
O7,2.095,-2.071,-0.746
H8,-0.821,0.878,2.398
H9,-2.277,1.626,1.733
H10,-2.074,-0.129,1.699
H11,-1.619,0.893,-0.568
H12,-0.372,1.889,0.128
H13,0.615,0.623,-2.015
H14,2.295,-1.105,-2.503
H15,1.538,-1.946,0.061

Bonds of each atom but hydrogen, with their lengths:
C1: C2 1.516, H8 1.087, H9 1.088, H10 1.088
C2: C1 1.516, C3 1.508, H11 1.093, H12 1.094
C3: C2 1.508, O4 1.236, C5 1.452
O4: C3 1.236
C5: C3 1.452, C6 1.354, H13 1.078
C6: C5 1.354, O7 1.323, H14 1.082
O7: C6 1.323, H15 0.988

O=C(/C=C\[C@@H](O)c1ccc(Cl)cc1)C(F)(F)F

atom,x (Å),y (Å),z (Å)
O1,1.086,1.268,1.797
C2,0.354,0.605,2.494
C3,-0.299,-0.658,2.131
C4,-0.010,-1.374,1.035
C5,0.981,-1.057,-0.043
O6,1.501,-2.322,-0.438
C7,0.278,-0.351,-1.185
C8,-0.505,-1.080,-2.079
C9,-1.168,-0.444,-3.121
C10,-1.046,0.934,-3.258
Cl11,-1.868,1.734,-4.553
C12,-0.272,1.677,-2.378
C13,0.390,1.029,-1.342
C14,0.040,1.095,3.925
F15,0.416,0.177,4.820
F16,0.654,2.228,4.203
F17,-1.278,1.279,4.063
H18,-1.042,-1.031,2.823
H19,-0.542,-2.305,0.874
H20,1.770,-0.413,0.343
H21,2.111,-2.174,-1.165
H22,-0.582,-2.153,-1.969
H23,-1.771,-1.003,-3.820
H24,-0.185,2.745,-2.509
H25,0.994,1.597,-0.649

Bonds of each atom but hydrogen, with their lengths:
O1: C2 1.209
C2: O1 1.209, C3 1.467, C14 1.545
C3: C2 1.467, C4 1.341, H18 1.082
C4: C3 1.341, C5 1.498, H19 1.084
C5: C4 1.498, O6 1.424, C7 1.516, H20 1.089
O6: C5 1.424, H21 0.960
C7: C5 1.516, C8 1.394, C13 1.393
C8: C7 1.394, C9 1.389, H22 1.081
C9: C8 1.389, C10 1.390, H23 1.079
C10: C9 1.390, Cl11 1.730, C12 1.388
Cl11: C10 1.730
C12: C10 1.388, C13 1.390, H24 1.080
C13: C7 1.393, C12 1.390, H25 1.081
C14: C2 1.545, F15 1.336, F16 1.318, F17 1.338
F15: C14 1.336
F16: C14 1.318
F17: C14 1.338

Br/C=C/OCCc1ccccc1

atom,x (Å),y (Å),z (Å)
Br1,5.354,-1.769,-1.295
C2,3.681,-0.979,-0.943
C3,3.498,0.318,-1.194
O4,2.365,1.025,-0.996
C5,1.259,0.304,-0.470
C6,0.103,1.273,-0.329
C7,-1.109,0.572,0.221
C8,-2.018,-0.050,-0.634
C9,-3.113,-0.741,-0.128
C10,-3.311,-0.820,1.246
C11,-2.412,-0.204,2.108
C12,-1.318,0.486,1.597
H13,2.945,-1.656,-0.546
H14,4.288,0.935,-1.594
H15,1.526,-0.124,0.502
H16,0.997,-0.514,-1.146
H17,-0.115,1.704,-1.306
H18,0.406,2.088,0.330
H19,-1.869,0.014,-1.705
H20,-3.811,-1.214,-0.804
H21,-4.162,-1.357,1.641
H22,-2.562,-0.257,3.178
H23,-0.622,0.970,2.271

Bonds of each atom but hydrogen, with their lengths:
Br1: C2 1.883
C2: Br1 1.883, C3 1.334, H13 1.076
C3: C2 1.334, O4 1.350, H14 1.079
O4: C3 1.350, C5 1.421
C5: O4 1.421, C6 1.515, H15 1.095, H16 1.093
C6: C5 1.515, C7 1.504, H17 1.090, H18 1.091
C7: C6 1.504, C8 1.394, C12 1.394
C8: C7 1.394, C9 1.390, H19 1.083
C9: C8 1.390, C10 1.390, H20 1.081
C10: C9 1.390, C11 1.389, H21 1.081
C11: C10 1.389, C12 1.391, H22 1.082
C12: C7 1.394, C11 1.391, H23 1.083

O=C(Cc1cccs1)OP(=O)(O)O

atom,x (Å),y (Å),z (Å)
O1,1.304,0.368,-1.907
C2,0.282,0.387,-1.269
C3,-0.752,-0.708,-1.260
C4,-0.635,-1.515,-0.001
C5,-1.317,-1.340,1.170
C6,-0.906,-2.247,2.185
C7,0.084,-3.086,1.763
S8,0.521,-2.781,0.137
O9,-0.054,1.391,-0.425
P10,0.832,2.747,-0.242
O11,0.427,3.474,0.937
O12,0.600,3.490,-1.618
O13,2.310,2.264,-0.299
H14,-1.741,-0.256,-1.305
H15,-0.591,-1.320,-2.145
H16,-2.076,-0.584,1.299
H17,-1.327,-2.276,3.177
H18,0.574,-3.870,2.314
H19,0.033,4.258,-1.500
H20,2.429,1.605,-1.008

Bonds of each atom but hydrogen, with their lengths:
O1: C2 1.205
C2: O1 1.205, C3 1.506, O9 1.354
C3: C2 1.506, C4 1.500, H14 1.088, H15 1.088
C4: C3 1.500, C5 1.366, S8 1.720
C5: C4 1.366, C6 1.422, H16 1.079
C6: C5 1.422, C7 1.365, H17 1.078
C7: C6 1.365, S8 1.711, H18 1.076
S8: C4 1.720, C7 1.711
O9: C2 1.354, P10 1.630
P10: O9 1.630, O11 1.443, O12 1.581, O13 1.556
O11: P10 1.443
O12: P10 1.581, H19 0.962
O13: P10 1.556, H20 0.975

N#Cc1ccc(CN(C=O)CCN)cc1

atom,x (Å),y (Å),z (Å)
N1,-1.536,4.469,-2.930
C2,-1.348,3.642,-2.141
C3,-1.114,2.616,-1.166
C4,-2.102,1.666,-0.906
C5,-1.864,0.671,0.032
C6,-0.651,0.609,0.715
C7,-0.389,-0.482,1.725
N8,0.735,-1.339,1.386
C9,1.962,-1.035,1.879
O10,2.212,-0.055,2.556
C11,0.535,-2.490,0.525
C12,0.323,-2.120,-0.936
N13,1.467,-1.357,-1.417
C14,0.327,1.573,0.457
C15,0.102,2.570,-0.478
H16,-3.041,1.712,-1.439
H17,-2.629,-0.069,0.230
H18,-0.160,-0.032,2.691
H19,-1.275,-1.109,1.832
H20,2.722,-1.776,1.600
H21,1.426,-3.112,0.602
H22,-0.317,-3.064,0.894
H23,-0.635,-1.601,-1.053
H24,0.261,-3.047,-1.506
H25,1.442,-1.279,-2.425
H26,1.431,-0.412,-1.055
H27,1.260,1.537,1.006
H28,0.856,3.317,-0.678

Bonds of each atom but hydrogen, with their lengths:
N1: C2 1.158
C2: N1 1.158, C3 1.435
C3: C2 1.435, C4 1.395, C15 1.398
C4: C3 1.395, C5 1.388, H16 1.081
C5: C4 1.388, C6 1.393, H17 1.083
C6: C5 1.393, C7 1.510, C14 1.397
C7: C6 1.510, N8 1.454, H18 1.090, H19 1.091
N8: C7 1.454, C9 1.357, C11 1.451
C9: N8 1.357, O10 1.217, H20 1.098
O10: C9 1.217
C11: N8 1.451, C12 1.522, H21 1.089, H22 1.092
C12: C11 1.522, N13 1.457, H23 1.096, H24 1.090
N13: C12 1.457, H25 1.011, H26 1.013
C14: C6 1.397, C15 1.385, H27 1.083
C15: C3 1.398, C14 1.385, H28 1.080